Computed bond lengths and angles (gas phase, atoms numbered as in the SMILES, hydrogens last)

**C(=N\Cc1nnon1)/N1[C@H]2CCCC[C@H]2C[C@@H]2CNCC[C@H]21**

bond	length (Å)
C1=N2	1.282
N2-C3	1.448
C3-C4	1.490
C4:N5	1.385
N5:N6	1.253
N6:O7	1.392
O7:N8	1.358
C1-N9	1.363
N9-C10	1.479
C10-C11	1.530
C11-C12	1.524
C12-C13	1.524
C13-C14	1.524
C14-C15	1.529
C15-C16	1.521
C16-C17	1.519
C17-C18	1.528
C18-N19	1.454
N19-C20	1.454
C20-C21	1.530
C21-C22	1.525
N8:C4	1.297
C22-N9	1.480
C15-C10	1.539
C22-C17	1.527
C1-H23	1.089
C3-H24	1.089
C3-H25	1.098
C10-H26	1.099
C11-H27	1.082
C11-H28	1.095
C12-H29	1.092
C12-H30	1.091
C13-H31	1.091
C13-H32	1.095
C14-H33	1.093
C14-H34	1.093
C15-H35	1.095
C16-H36	1.093
C16-H37	1.096
C17-H38	1.095
C18-H39	1.095
C18-H40	1.091
N19-H41	1.013
C20-H42	1.094
C20-H43	1.089
C21-H44	1.094
C21-H45	1.091
C22-H46	1.103

angle	value (degrees)
N2-C1-N9	127.0
C1-N2-C3	114.7
N2-C3-C4	109.5
C3-C4-N5	123.1
C3-C4-N8	125.7
N5-C4-N8	111.2
C4-N5-N6	107.6
N5-N6-O7	108.1
N6-O7-N8	108.5
O7-N8-C4	104.7
C1-N9-C10	124.3
C1-N9-C22	117.6
C10-N9-C22	112.3
N9-C10-C11	116.7

**O=C(CF)OCc1ccc(F)cc1**

bond	length (Å)
O1=C2	1.198
C2-C3	1.511
C3-F4	1.366
C2-O5	1.341
O5-C6	1.449
C6-C7	1.498
C7:C8	1.395
C8:C9	1.390
C9:C10	1.383
C10-F11	1.342
C10:C12	1.383
C12:C13	1.389
C13:C7	1.394
C3-H14	1.089
C3-H15	1.090
C6-H16	1.086
C6-H17	1.087
C8-H18	1.081
C9-H19	1.079
C12-H20	1.079
C13-H21	1.082

angle	value (degrees)
O1-C2-C3	125.5
O1-C2-O5	125.6
C3-C2-O5	108.9
C2-C3-F4	110.3
C2-O5-C6	115.5
O5-C6-C7	111.3
C6-C7-C8	120.8
C6-C7-C13	120.0
C8-C7-C13	119.2
C7-C8-C9	120.6
C8-C9-C10	118.5
C9-C10-F11	118.8
C9-C10-C12	122.5
F11-C10-C12	118.7

**CN(C)/C=C/[C@H](C=O)OC(F)(F)F**

bond	length (Å)
C1-N2	1.449
N2-C3	1.444
N2-C4	1.367
C4=C5	1.346
C5-C6	1.484
C6-C7	1.520
C7=O8	1.203
C6-O9	1.452
O9-C10	1.337
C10-F11	1.320
C10-F12	1.341
C10-F13	1.338
C1-H14	1.088
C1-H15	1.095
C1-H16	1.088
C3-H17	1.087
C3-H18	1.089
C3-H19	1.096
C4-H20	1.084
C5-H21	1.081
C6-H22	1.090
C7-H23	1.105

angle	value (degrees)
C1-N2-C3	115.6
C1-N2-C4	117.2
C3-N2-C4	117.8
N2-C4-C5	127.0
C4-C5-C6	120.4
C5-C6-C7	109.7
C5-C6-O9	107.7
C7-C6-O9	108.9
C6-C7-O8	122.8
C6-O9-C10	115.2
O9-C10-F11	108.6
O9-C10-F12	112.6
O9-C10-F13	112.5
F11-C10-F12	108.4

**CN(C)/C=C\[C@H](C=O)OC(F)(F)F**

bond	length (Å)
C1-N2	1.447
N2-C3	1.449
N2-C4	1.367
C4=C5	1.350
C5-C6	1.493
C6-C7	1.521
C7=O8	1.205
C6-O9	1.446
O9-C10	1.338
C10-F11	1.338
C10-F12	1.341
C10-F13	1.319
C1-H14	1.096
C1-H15	1.088
C1-H16	1.088
C3-H17	1.088
C3-H18	1.095
C3-H19	1.087
C4-H20	1.083
C5-H21	1.081
C6-H22	1.085
C7-H23	1.103

angle	value (degrees)
C1-N2-C3	114.5
C1-N2-C4	121.6
C3-N2-C4	116.7
N2-C4-C5	132.6
C4-C5-C6	130.3
C5-C6-C7	108.7
C5-C6-O9	105.9
C7-C6-O9	109.1
C6-C7-O8	122.7
C6-O9-C10	115.0
O9-C10-F11	112.5
O9-C10-F12	112.5
O9-C10-F13	108.5
F11-C10-F12	106.4

**CC(C)(CB(O)O[Si](C)(C)C)c1nnc(O)[nH]1**

bond	length (Å)
C1-C2	1.533
C2-C3	1.533
C2-C4	1.539
C4-B5	1.587
B5-O6	1.371
B5-O7	1.359
O7-Si8	1.648
Si8-C9	1.856
Si8-C10	1.861
Si8-C11	1.863
C2-C12	1.497
C12:N13	1.302
N13:N14	1.397
N14:C15	1.295
C15-O16	1.336
C15:N17	1.355
N17:C12	1.375
C1-H18	1.092
C1-H19	1.087
C1-H20	1.090
C3-H21	1.090
C3-H22	1.090
C3-H23	1.092
C4-H24	1.090
C4-H25	1.095
O6-H26	0.960
C9-H27	1.091
C9-H28	1.090
C9-H29	1.092
C10-H30	1.091
C10-H31	1.091
C10-H32	1.091
C11-H33	1.092
C11-H34	1.090
C11-H35	1.091
O16-H36	0.963
N17-H37	1.003

angle	value (degrees)
C1-C2-C3	109.1
C1-C2-C4	111.4
C1-C2-C12	109.6
C3-C2-C4	109.7
C3-C2-C12	109.1
C4-C2-C12	107.9
C2-C4-B5	116.5
C4-B5-O6	117.7
C4-B5-O7	123.5
O6-B5-O7	118.4
B5-O7-Si8	139.9
O7-Si8-C9	108.8
O7-Si8-C10	105.5
O7-Si8-C11	112.2

**Oc1cccc2cc(C3CC3)[nH]c12**

bond	length (Å)
O1-C2	1.369
C2:C3	1.380
C3:C4	1.409
C4:C5	1.381
C5:C6	1.405
C6:C7	1.434
C7:C8	1.371
C8-C9	1.472
C9-C10	1.512
C10-C11	1.501
C8:N12	1.380
N12:C13	1.371
C13:C2	1.393
C13:C6	1.406
C11-C9	1.499
O1-H14	0.959
C3-H15	1.083
C4-H16	1.081
C5-H17	1.081
C7-H18	1.076
C9-H19	1.082
C10-H20	1.079
C10-H21	1.079
C11-H22	1.079
C11-H23	1.079
N12-H24	1.003

angle	value (degrees)
O1-C2-C3	124.8
O1-C2-C13	117.2
C3-C2-C13	118.0
C2-C3-C4	120.5
C3-C4-C5	121.7
C4-C5-C6	118.4
C5-C6-C7	134.6
C5-C6-C13	119.2
C7-C6-C13	106.2
C6-C7-C8	107.6
C7-C8-C9	130.8
C7-C8-N12	108.8
C9-C8-N12	120.3
C8-C9-C10	119.4